**Bond strengths (calculated, isolated molecules, 298.15 K, some bonds left out, machine-learned potential, ±2 kJ/mol)**

ON=Cc1ccnnn1

{"bond": "C-H", "radicals_formed": "ON=Cc1[c]cnnn1 + [H]", "bond_dissociation_enthalpy_kj_per_mol": 471.0}
{"bond": "C-H", "radicals_formed": "ON=Cc1c[c]nnn1 + [H]", "bond_dissociation_enthalpy_kj_per_mol": 452.7}
{"bond": "C-C", "radicals_formed": "[CH]=NO + [c]1ccnnn1", "bond_dissociation_enthalpy_kj_per_mol": 450.5}
{"bond": "O-H", "radicals_formed": "[O]N=Cc1ccnnn1 + [H]", "bond_dissociation_enthalpy_kj_per_mol": 348.9}
{"bond": "N-O", "radicals_formed": "[OH] + [N]=Cc1ccnnn1", "bond_dissociation_enthalpy_kj_per_mol": 269.3}

C#Cc1nnncc1C(=O)CC=C

{"bond": "C-H", "radicals_formed": "[C]#Cc1nnncc1C(=O)CC=C + [H]", "bond_dissociation_enthalpy_kj_per_mol": 562.2}
{"bond": "C-C", "radicals_formed": "[C]#C + C=CCC(=O)c1[c]nnnc1", "bond_dissociation_enthalpy_kj_per_mol": 541.8}
{"bond": "C-H", "radicals_formed": "[CH]=CCC(=O)c1cnnnc1C#C + [H]", "bond_dissociation_enthalpy_kj_per_mol": 466.0}
{"bond": "C-H", "radicals_formed": "C#Cc1nnncc1C(=O)C[C]=C + [H]", "bond_dissociation_enthalpy_kj_per_mol": 454.4}
{"bond": "C-H", "radicals_formed": "C#Cc1nnn[c]c1C(=O)CC=C + [H]", "bond_dissociation_enthalpy_kj_per_mol": 449.8}
{"bond": "C-C", "radicals_formed": "C#Cc1nnncc1C([CH2])=O + [CH]=C", "bond_dissociation_enthalpy_kj_per_mol": 389.5}
{"bond": "C-C", "radicals_formed": "C#Cc1[c]cnnn1 + C=CC[C]=O", "bond_dissociation_enthalpy_kj_per_mol": 389.0}
{"bond": "C-H", "radicals_formed": "C#Cc1nnncc1C(=O)[CH]C=C + [H]", "bond_dissociation_enthalpy_kj_per_mol": 339.0}
{"bond": "C-C", "radicals_formed": "C#Cc1nnncc1[C]=O + [CH2]C=C", "bond_dissociation_enthalpy_kj_per_mol": 295.3}

COCC(=O)C=CCOC(C)=O

{"bond": "C-H", "radicals_formed": "COCC(=O)C=[C]COC(C)=O + [H]", "bond_dissociation_enthalpy_kj_per_mol": 456.3}
{"bond": "C-H", "radicals_formed": "COCC(=O)[C]=CCOC(C)=O + [H]", "bond_dissociation_enthalpy_kj_per_mol": 453.3}
{"bond": "C-C", "radicals_formed": "[CH]=CC(=O)COC + [CH2]OC(C)=O", "bond_dissociation_enthalpy_kj_per_mol": 420.3}
{"bond": "C-O", "radicals_formed": "COCC(=O)C=CC[O] + C[C]=O", "bond_dissociation_enthalpy_kj_per_mol": 418.1}
{"bond": "C-H", "radicals_formed": "[CH2]C(=O)OCC=CC(=O)COC + [H]", "bond_dissociation_enthalpy_kj_per_mol": 412.1}
{"bond": "C-H", "radicals_formed": "[CH2]OCC(=O)C=CCOC(C)=O + [H]", "bond_dissociation_enthalpy_kj_per_mol": 405.2}
{"bond": "C-C", "radicals_formed": "COC[C]=O + [CH]=CCOC(C)=O", "bond_dissociation_enthalpy_kj_per_mol": 402.6}
{"bond": "C-C", "radicals_formed": "COCC(=O)C=CCO[C]=O + [CH3]", "bond_dissociation_enthalpy_kj_per_mol": 396.5}
{"bond": "C-H", "radicals_formed": "CO[CH]C(=O)C=CCOC(C)=O + [H]", "bond_dissociation_enthalpy_kj_per_mol": 348.6}
{"bond": "C-O", "radicals_formed": "[CH3] + CC(=O)OCC=CC(=O)C[O]", "bond_dissociation_enthalpy_kj_per_mol": 347.4}
{"bond": "C-H", "radicals_formed": "COCC(=O)C=C[CH]OC(C)=O + [H]", "bond_dissociation_enthalpy_kj_per_mol": 330.0}
{"bond": "C-C", "radicals_formed": "[CH2]OC + CC(=O)OCC=C[C]=O", "bond_dissociation_enthalpy_kj_per_mol": 328.1}
{"bond": "C-O", "radicals_formed": "C[O] + [CH2]C(=O)C=CCOC(C)=O", "bond_dissociation_enthalpy_kj_per_mol": 327.4}
{"bond": "C-O", "radicals_formed": "[CH2]C=CC(=O)COC + CC([O])=O", "bond_dissociation_enthalpy_kj_per_mol": 291.6}

OCSc1nnns1

{"bond": "O-H", "radicals_formed": "[O]CSc1nnns1 + [H]", "bond_dissociation_enthalpy_kj_per_mol": 460.3}
{"bond": "C-S", "radicals_formed": "OC[S] + [c]1nnns1", "bond_dissociation_enthalpy_kj_per_mol": 394.6}
{"bond": "C-H", "radicals_formed": "O[CH]Sc1nnns1 + [H]", "bond_dissociation_enthalpy_kj_per_mol": 390.3}
{"bond": "C-O", "radicals_formed": "[OH] + [CH2]Sc1nnns1", "bond_dissociation_enthalpy_kj_per_mol": 385.5}
{"bond": "C-S", "radicals_formed": "[CH2]O + [S]c1nnns1", "bond_dissociation_enthalpy_kj_per_mol": 314.3}

CP(C)OCCC1CCNCS1

{"bond": "C-H", "radicals_formed": "CP(C)OC[CH]C1CCNCS1 + [H]", "bond_dissociation_enthalpy_kj_per_mol": 416.1}
{"bond": "C-H", "radicals_formed": "[CH2]P(C)OCCC1CCNCS1 + [H]", "bond_dissociation_enthalpy_kj_per_mol": 412.5}
{"bond": "C-H", "radicals_formed": "CP(C)OCCC1[CH]CNCS1 + [H]", "bond_dissociation_enthalpy_kj_per_mol": 407.3}
{"bond": "C-H", "radicals_formed": "CP(C)O[CH]CC1CCNCS1 + [H]", "bond_dissociation_enthalpy_kj_per_mol": 395.0}
{"bond": "N-H", "radicals_formed": "CP(C)OCCC1CC[N]CS1 + [H]", "bond_dissociation_enthalpy_kj_per_mol": 393.5}
{"bond": "C-H", "radicals_formed": "CP(C)OCC[C]1CCNCS1 + [H]", "bond_dissociation_enthalpy_kj_per_mol": 379.6}
{"bond": "C-H", "radicals_formed": "CP(C)OCCC1CCN[CH]S1 + [H]", "bond_dissociation_enthalpy_kj_per_mol": 374.6}
{"bond": "C-C", "radicals_formed": "[CH2]OP(C)C + [CH2]C1CCNCS1", "bond_dissociation_enthalpy_kj_per_mol": 359.7}
{"bond": "O-P", "radicals_formed": "C[P]C + [O]CCC1CCNCS1", "bond_dissociation_enthalpy_kj_per_mol": 359.7}
{"bond": "C-C", "radicals_formed": "[CH2]COP(C)C + [CH]1CCNCS1", "bond_dissociation_enthalpy_kj_per_mol": 348.1}
{"bond": "C-P", "radicals_formed": "[CH3] + C[P]OCCC1CCNCS1", "bond_dissociation_enthalpy_kj_per_mol": 298.3}
{"bond": "C-O", "radicals_formed": "CP(C)[O] + [CH2]CC1CCNCS1", "bond_dissociation_enthalpy_kj_per_mol": 229.4}

Cc1nc(C(N)=O)cs1

{"bond": "C-H", "radicals_formed": "Cc1nc(C(N)=O)[c]s1 + [H]", "bond_dissociation_enthalpy_kj_per_mol": 503.8}
{"bond": "N-H", "radicals_formed": "Cc1nc(C([NH])=O)cs1 + [H]", "bond_dissociation_enthalpy_kj_per_mol": 485.0}
{"bond": "C-C", "radicals_formed": "Cc1n[c]cs1 + N[C]=O", "bond_dissociation_enthalpy_kj_per_mol": 444.9}
{"bond": "C-C", "radicals_formed": "[CH3] + NC(=O)c1cs[c]n1", "bond_dissociation_enthalpy_kj_per_mol": 440.8}
{"bond": "C-N", "radicals_formed": "Cc1nc([C]=O)cs1 + [NH2]", "bond_dissociation_enthalpy_kj_per_mol": 433.1}
{"bond": "C-H", "radicals_formed": "[CH2]c1nc(C(N)=O)cs1 + [H]", "bond_dissociation_enthalpy_kj_per_mol": 373.9}

CC(=O)OCCC(C)C#N

{"bond": "C-C", "radicals_formed": "C[CH]CCOC(C)=O + [C]#N", "bond_dissociation_enthalpy_kj_per_mol": 502.0}
{"bond": "C-H", "radicals_formed": "[CH2]C(C#N)CCOC(C)=O + [H]", "bond_dissociation_enthalpy_kj_per_mol": 431.9}
{"bond": "C-H", "radicals_formed": "CC(=O)OC[CH]C(C)C#N + [H]", "bond_dissociation_enthalpy_kj_per_mol": 423.6}
{"bond": "C-O", "radicals_formed": "C[C]=O + CC(C#N)CC[O]", "bond_dissociation_enthalpy_kj_per_mol": 418.1}
{"bond": "C-H", "radicals_formed": "[CH2]C(=O)OCCC(C)C#N + [H]", "bond_dissociation_enthalpy_kj_per_mol": 412.0}
{"bond": "C-H", "radicals_formed": "CC(=O)O[CH]CC(C)C#N + [H]", "bond_dissociation_enthalpy_kj_per_mol": 411.8}
{"bond": "C-C", "radicals_formed": "[CH3] + CC(C#N)CCO[C]=O", "bond_dissociation_enthalpy_kj_per_mol": 396.1}
{"bond": "C-C", "radicals_formed": "[CH2]OC(C)=O + [CH2]C(C)C#N", "bond_dissociation_enthalpy_kj_per_mol": 381.9}
{"bond": "C-H", "radicals_formed": "C[C](C#N)CCOC(C)=O + [H]", "bond_dissociation_enthalpy_kj_per_mol": 377.3}
{"bond": "C-O", "radicals_formed": "CC([O])=O + [CH2]CC(C)C#N", "bond_dissociation_enthalpy_kj_per_mol": 373.9}
{"bond": "C-C", "radicals_formed": "[CH2]COC(C)=O + C[CH]C#N", "bond_dissociation_enthalpy_kj_per_mol": 345.7}
{"bond": "C-C", "radicals_formed": "CC(=O)OCC[CH]C#N + [CH3]", "bond_dissociation_enthalpy_kj_per_mol": 344.5}

N=C(CCl)CC1CC1

{"bond": "C-H", "radicals_formed": "N=C(CCl)CC1[CH]C1 + [H]", "bond_dissociation_enthalpy_kj_per_mol": 456.5}
{"bond": "C-H", "radicals_formed": "N=C(CCl)C[C]1CC1 + [H]", "bond_dissociation_enthalpy_kj_per_mol": 444.0}
{"bond": "N-H", "radicals_formed": "[N]=C(CCl)CC1CC1 + [H]", "bond_dissociation_enthalpy_kj_per_mol": 381.8}
{"bond": "C-C", "radicals_formed": "N=[C]CC1CC1 + [CH2]Cl", "bond_dissociation_enthalpy_kj_per_mol": 378.6}
{"bond": "C-C", "radicals_formed": "[CH2]C(=N)CCl + [CH]1CC1", "bond_dissociation_enthalpy_kj_per_mol": 377.5}
{"bond": "C-H", "radicals_formed": "N=C([CH]Cl)CC1CC1 + [H]", "bond_dissociation_enthalpy_kj_per_mol": 372.3}
{"bond": "C-C", "radicals_formed": "N=[C]CCl + [CH2]C1CC1", "bond_dissociation_enthalpy_kj_per_mol": 371.3}
{"bond": "C-H", "radicals_formed": "N=C([CH]C1CC1)CCl + [H]", "bond_dissociation_enthalpy_kj_per_mol": 369.4}
{"bond": "C-Cl", "radicals_formed": "[CH2]C(=N)CC1CC1 + [Cl]", "bond_dissociation_enthalpy_kj_per_mol": 313.6}